Reaction enthalpies from bond strengths, calculated (gas phase, 298.15 K, bond dissociation enthalpies in kJ/mol, ±2 kJ/mol)

COCC(C)CC=O + C -> CC + CC(CO)CC=O
Broken: C-O in COCC(C)CC=O 348, C-H in C 438
Formed: C-C in CC 377, O-H in CC(CO)CC=O 439
ΔH = 786 - 816 = -30 kJ/mol

COCC(CC=O)SC + BrBr -> COCC(Br)SC + O=CCBr
Broken: C-C in COCC(CC=O)SC 315, Br-Br in BrBr 192
Formed: C-Br in COCC(Br)SC 261, C-Br in O=CCBr 256
ΔH = 507 - 517 = -10 kJ/mol